Reaction enthalpies from bond strengths (calculated, isolated molecules, 298.15 K, bond dissociation enthalpies in kcal/mol, from a machine-learned potential, ±0.5 kcal/mol)

C=C(F)COC=COC + hydrogen, [H][H] → C=C(C)F + COC=CO; broken C-O in C=C(F)COC=COC 39.2, H-H in hydrogen, [H][H] 104.1; formed C-H in C=C(C)F 89.4, O-H in COC=CO 78.0; ΔH 143.3 - 167.4 = -24.1 kcal/mol